A relaxed molecule, calculated positions (Å). Atoms in the order of the SMILES, hydrogens last

## COCN[C@@H](NC(C)=O)C(=O)O

Bonds of each atom but hydrogen, with their lengths:
C1: O2 1.413, H13 1.094, H14 1.086, H15 1.093
O2: C1 1.413, C3 1.435
C3: O2 1.435, N4 1.411, H16 1.092, H17 1.095
N4: C3 1.411, C5 1.424, H18 1.010
C5: N4 1.424, N6 1.473, C10 1.539, H19 1.094
N6: C5 1.473, C7 1.344, H20 1.010
C7: N6 1.344, C8 1.502, O9 1.234
C8: C7 1.502, H21 1.087, H22 1.088, H23 1.086
O9: C7 1.234
C10: C5 1.539, O11 1.201, O12 1.324
O11: C10 1.201
O12: C10 1.324, H24 0.987

Double bonds: C7=O9, C10=O11

C5 [C@@H]: H19, N6, C10 clockwise seen from N4

atom x y z
C1 1.788 1.122 -2.473
O2 0.641 0.982 -1.660
C3 -0.110 -0.186 -2.023
N4 -1.294 -0.305 -1.264
C5 -1.211 -0.687 0.105
N6 -0.194 0.072 0.852
C7 0.330 -0.405 1.994
C8 1.543 0.296 2.535
O9 -0.169 -1.371 2.578
C10 -2.593 -0.474 0.747
O11 -3.477 0.110 0.181
O12 -2.720 -0.973 1.967
H13 2.465 0.271 -2.353
H14 2.296 2.031 -2.166
H15 1.512 1.205 -3.527
H16 -0.364 -0.114 -3.083
H17 0.517 -1.070 -1.866
H18 -1.987 0.415 -1.413
H19 -0.946 -1.744 0.199
H20 0.285 0.788 0.324
H21 1.323 0.649 3.539
H22 2.352 -0.428 2.607
H23 1.856 1.131 1.915
H24 -1.847 -1.315 2.276